## Enthalpies of isomers, calculated (isolated molecules, 298.15 K)

### C6H9NOS (±0.4 kcal/mol)

isomer,ΔH relative to the lowest isomer listed (kcal/mol)
C#CCC(=O)N(C)CS,17.8
O=C(CC1CC1)/N=C/S,7.3
C=CC/C=N/C(=O)CS,4.8
C=CCC(=O)/N=C/SC,0.0

### C19H28N2O (±0.9 kcal/mol)

isomer,ΔH relative to the lowest isomer listed (kcal/mol)
c1ccc2c(c1)CC[C@@H]2C[C@@H]1C[C@H](C[C@H]2COCN2)CCN1,30.1
CC(C)(C)c1cc(O)c2[nH]c(CC3(N)CCCCC3)cc2c1,0.0